# Computed reaction enthalpies from bond strengths (isolated molecules, 298.15 K, bond dissociation enthalpies in kcal/mol, machine-learned potential, ±0.5 kcal/mol)

N#Cc1cocc1CN + methane, C -> CCc1cocc1C#N + ammonia, N; broken C-N in N#Cc1cocc1CN 74.8, C-H in methane, C 104.7; formed C-C in CCc1cocc1C#N 79.3, N-H in ammonia, N 107.2; ΔH 179.5 - 186.5 = -7.0 kcal/mol